# Conformers, computed (isolated molecules, atoms numbered as in the SMILES, hydrogens last, ±0.004 eV)

## C#C[C@H]1CO[C@H]([N+](=O)[O-])C1

conformer: shape; ΔE (eV)
- 1: O5-C6-N7-O8 156°; 0.000
- 2: O5-C6-N7-O8 -30°; 0.047

## C#C[C@H]1CO[C@@H]([N+](=O)[O-])C1

- 1: O5-C6-N7-O8 26°; 0.000
- 2: O5-C6-N7-O8 11°; 0.034